Computed bond lengths and angles (isolated molecules, atoms numbered as in the SMILES, hydrogens last)

**SCOc1cccc(C2CC2)c1**

| bond | length (Å) |
| --- | --- |
| S1-C2 | 1.814 |
| C2-O3 | 1.402 |
| O3-C4 | 1.369 |
| C4:C5 | 1.394 |
| C5:C6 | 1.385 |
| C6:C7 | 1.393 |
| C7:C8 | 1.390 |
| C8-C9 | 1.492 |
| C9-C10 | 1.502 |
| C10-C11 | 1.505 |
| C8:C12 | 1.398 |
| C12:C4 | 1.390 |
| C11-C9 | 1.503 |
| S1-H13 | 1.337 |
| C2-H14 | 1.090 |
| C2-H15 | 1.084 |
| C5-H16 | 1.080 |
| C6-H17 | 1.081 |
| C7-H18 | 1.081 |
| C9-H19 | 1.083 |
| C10-H20 | 1.079 |
| C10-H21 | 1.080 |
| C11-H22 | 1.079 |
| C11-H23 | 1.080 |
| C12-H24 | 1.080 |

| angle | value (degrees) |
| --- | --- |
| S1-C2-O3 | 114.9 |
| C2-O3-C4 | 118.3 |
| O3-C4-C5 | 115.1 |
| O3-C4-C12 | 124.6 |
| C5-C4-C12 | 120.3 |
| C4-C5-C6 | 119.5 |
| C5-C6-C7 | 120.6 |
| C6-C7-C8 | 120.0 |
| C7-C8-C9 | 121.0 |
| C7-C8-C12 | 119.6 |
| C9-C8-C12 | 119.4 |
| C8-C9-C10 | 120.0 |
| C8-C9-C11 | 119.8 |
| C10-C9-C11 | 60.1 |

**Clc1ccc([C@H]2N[C@H]2C2CCC2)cc1**

| bond | length (Å) |
| --- | --- |
| Cl1-C2 | 1.733 |
| C2:C3 | 1.389 |
| C3:C4 | 1.389 |
| C4:C5 | 1.395 |
| C5-C6 | 1.487 |
| C6-N7 | 1.468 |
| N7-C8 | 1.470 |
| C8-C9 | 1.491 |
| C9-C10 | 1.546 |
| C10-C11 | 1.545 |
| C11-C12 | 1.545 |
| C5:C13 | 1.392 |
| C13:C14 | 1.391 |
| C14:C2 | 1.387 |
| C8-C6 | 1.491 |
| C12-C9 | 1.546 |
| C3-H15 | 1.080 |
| C4-H16 | 1.083 |
| C6-H17 | 1.084 |
| N7-H18 | 1.012 |
| C8-H19 | 1.086 |
| C9-H20 | 1.090 |
| C10-H21 | 1.091 |
| C10-H22 | 1.087 |
| C11-H23 | 1.087 |
| C11-H24 | 1.089 |
| C12-H25 | 1.088 |
| C12-H26 | 1.091 |
| C13-H27 | 1.081 |
| C14-H28 | 1.080 |

| angle | value (degrees) |
| --- | --- |
| Cl1-C2-C3 | 119.4 |
| Cl1-C2-C14 | 119.6 |
| C3-C2-C14 | 121.0 |
| C2-C3-C4 | 119.0 |
| C3-C4-C5 | 121.0 |
| C4-C5-C6 | 119.3 |
| C4-C5-C13 | 118.9 |
| C6-C5-C13 | 121.8 |
| C5-C6-N7 | 117.6 |
| C5-C6-C8 | 121.9 |
| N7-C6-C8 | 59.6 |
| C6-N7-C8 | 61.0 |
| N7-C8-C9 | 117.3 |
| N7-C8-C6 | 59.4 |